Calculated bonds broken and formed (gas phase, 298.15 K, bond dissociation enthalpies in kcal/mol, machine-learned potential, ±0.6 kcal/mol)

CCc1cnc(C(C)(C)C)nc1 + CCl -> CCCc1cnc(C(C)(C)C)nc1 + Cl: ΔH -7.4 kcal/mol
  broken: C-H in CCc1cnc(C(C)(C)C)nc1 101.9, C-Cl in CCl 83.6
  formed: C-C in CCCc1cnc(C(C)(C)C)nc1 89.9, H-Cl in Cl 103.0